Bonds broken and formed, calculated (isolated molecules, 298.15 K, bond dissociation enthalpies in kcal/mol, ±0.4 kcal/mol):

CC1=CC1 + Cl (hydrogen chloride) -> ClCC1=CC1 + [H][H] (hydrogen); broken C-H in CC1=CC1 86.4, Cl-H in Cl (hydrogen chloride) 103.0; formed C-Cl in ClCC1=CC1 67.1, H-H in [H][H] (hydrogen) 104.1; ΔH 189.4 - 171.2 = 18.2 kcal/mol

CC1=CC1CC#N + OO (hydrogen peroxide) -> CC1=CC1CO + N#CO; broken C-C in CC1=CC1CC#N 117.5, O-O in OO (hydrogen peroxide) 50.1; formed C-O in CC1=CC1CO 90.2, C-O in N#CO 117.6; ΔH 167.6 - 207.8 = -40.2 kcal/mol

CCC1=CC1 + ClCl (chlorine) -> CC(Cl)C1=CC1 + Cl (hydrogen chloride); broken C-H in CCC1=CC1 83.6, Cl-Cl in ClCl (chlorine) 57.8; formed C-Cl in CC(Cl)C1=CC1 67.4, H-Cl in Cl (hydrogen chloride) 103.0; ΔH 141.4 - 170.4 = -29.0 kcal/mol

CCC1=CC1CCl + N (ammonia) -> CCC1=CC1CN + Cl (hydrogen chloride); broken C-Cl in CCC1=CC1CCl 81.5, N-H in N (ammonia) 107.2; formed C-N in CCC1=CC1CN 81.0, Cl-H in Cl (hydrogen chloride) 103.0; ΔH 188.7 - 184.0 = 4.7 kcal/mol